# Calculated geometry (gas phase, Å, at the energy minimum)

## CP(C)C(=O)CC(=O)Oc1ccccc1, C11H13O3P

28
CP(C)C(=O)CC(=O)Oc1ccccc1 C11H13O3P
C 1.34 3.72 3.07
C 0.00 2.00 1.38
C -0.28 -1.57 -0.80
H -1.72 -3.89 -3.42
H 2.95 2.31 2.97
C 0.05 4.02 2.64
C 0.31 -4.26 -1.15
H 1.10 -3.92 -1.82
P -1.15 -3.16 -1.20
O 0.72 -1.54 -0.11
C 1.28 1.67 1.79
H -0.47 -2.63 -3.52
O -0.71 1.10 0.58
H -1.63 3.38 1.44
H 0.69 -4.29 -0.14
C -0.93 -0.28 -1.30
H -0.01 -5.26 -1.44
O 0.60 1.56 -1.21
H -0.43 4.93 2.97
H 1.86 4.39 3.73
H -2.00 -0.30 -1.05
C -0.25 0.91 -0.68
H -0.83 -0.22 -2.38
H 1.74 0.75 1.45
C -0.63 3.16 1.78
C -1.39 -2.93 -3.01
C 1.95 2.55 2.64
H -2.17 -2.20 -3.20

Rotational constants (GHz): 1.548, 0.226, 0.213

## CO[C@@H]1C[C@@H]2CCCCC[C@H]2C[C@H]2CCS[C@@H]([Si](C)(C)C)[C@H]2N1, C19H37NOSSi

60
CO[C@@H]1C[C@@H]2CCCCC[C@H]2C[C@H]2CCS[C@@H]([Si](C)(C)C)[C@H]2N1 C19H37NOSSi
C 2.23 0.52 -3.43
H 1.57 1.45 2.44
C -0.48 -1.48 -1.52
S 2.45 1.96 -2.37
H 2.22 0.88 -4.46
H 0.10 0.44 -3.27
Si 3.03 2.21 0.59
H -1.93 1.82 0.13
C 0.95 -0.23 -3.10
H 2.63 4.40 -0.50
C 1.02 0.36 -0.61
C -3.75 -3.79 0.16
H -4.65 -4.15 -0.34
C -0.86 -1.96 -0.11
C -0.97 1.41 0.48
H -1.27 -3.86 0.86
H 3.11 -0.13 -3.31
N -0.14 1.22 -0.65
H 1.27 3.96 0.55
C -4.06 -2.45 0.81
H -1.67 2.41 3.00
C 0.86 -0.76 -1.66
O -0.40 2.41 1.35
H 3.15 1.97 3.04
H -1.25 -0.81 -1.90
H -0.45 -3.96 -0.68
H 0.84 -1.07 -3.79
H -1.92 0.47 2.10
H 2.99 0.40 2.27
H 2.78 4.57 1.24
H -2.53 -0.60 -0.24
H -0.83 3.92 2.62
C 4.88 2.26 0.36
H 3.14 0.30 -0.85
H 5.34 2.93 1.09
C -1.25 0.15 1.30
C 2.64 1.43 2.24
H 0.03 2.08 -1.16
H 1.07 -0.12 0.37
C -2.89 -1.74 1.51
H -3.51 -4.52 0.94
H -2.36 -2.43 2.17
H -0.33 -0.17 1.79
H 0.03 -1.93 0.52
H -2.20 3.40 1.62
H -2.79 -3.03 -1.62
H 5.32 1.27 0.49
C 2.37 1.08 -0.79
C -1.33 3.06 2.19
H 1.67 -1.48 -1.50
H -0.46 -2.34 -2.20
H -4.86 -2.60 1.54
C -2.59 -3.76 -0.83
C 2.36 3.95 0.45
H -2.53 -4.73 -1.32
H -3.33 -0.98 2.16
H 5.14 2.62 -0.64
C -1.91 -1.03 0.56
C -1.25 -3.44 -0.15
H -4.46 -1.77 0.05

Rotational constants (GHz): 0.356, 0.146, 0.120

## CC(=O)OCC(=O)/C=C/C[N+](=O)[O-], C7H9NO5

22
CC(=O)OCC(=O)/C=C/C[N+](=O)[O-] C7H9NO5
C -1.25 -0.70 -2.14
O 1.35 -2.87 1.22
H 0.71 3.01 1.57
O -3.17 0.55 -2.50
C 2.06 -0.63 1.00
C -0.03 -1.65 -0.21
H -1.97 -1.50 -1.97
H -0.83 2.48 2.30
H 2.88 -0.66 0.28
C 0.46 0.90 1.72
C -0.12 -0.72 -1.17
H -0.90 -0.76 -3.17
H 0.62 0.06 -1.27
H 2.45 -0.79 2.00
C -0.09 2.28 1.53
O 0.05 0.07 2.48
C 1.11 -1.79 0.72
H -0.78 -2.43 -0.12
O 1.49 0.67 0.87
H -0.55 2.34 0.55
N -2.03 0.58 -2.08
O -1.46 1.57 -1.64

Rotational constants (GHz): 1.125, 0.534, 0.408

## CC(=O)OCC(=O)/C=C\C[N+](=O)[O-], C7H9NO5

22
CC(=O)OCC(=O)/C=C\C[N+](=O)[O-] C7H9NO5
H 1.06 -0.49 2.18
N -3.48 -1.10 -2.09
C 2.79 0.37 0.51
H -3.22 -1.38 0.44
C 3.91 1.17 -0.05
H 4.38 1.76 0.73
C -2.30 -0.52 -1.35
C -2.35 -0.83 0.11
C -0.18 0.26 0.61
O -3.33 -1.23 -3.29
O 2.59 -0.81 0.34
H -2.35 0.56 -1.54
H -1.51 -0.79 2.02
H 0.37 1.12 2.49
C 0.82 0.47 1.73
H -1.41 -0.89 -1.85
H 3.50 1.86 -0.79
O 1.97 1.14 1.28
O 0.01 0.69 -0.50
H 4.62 0.51 -0.53
O -4.49 -1.36 -1.47
C -1.40 -0.50 0.99

Rotational constants (GHz): 2.035, 0.304, 0.281